Geometry and vibrations of C=C(/C=C/OC)[C@@H]1CO1, C7H10O2 (computed, isolated molecules, Å, at the energy minimum)

Harmonic vibrations (cm^-1): 60, 72, 144, 157, 230, 256, 274, 308, 338, 443, 507, 626, 658, 728, 786, 844, 888, 910, 937, 961, 983, 1004, 1049, 1108, 1160, 1183, 1184, 1200, 1252, 1282, 1299, 1319, 1371, 1433, 1456, 1477, 1504, 1516, 1526, 1656, 1698, 3024, 3093, 3110, 3125, 3156, 3164, 3195, 3205, 3210, 3256
Zero-point energy: 99.1 kcal/mol
Entropy at 298.15 K (vibrations below 60 cm^-1 counted as 60): 400.0 J/(mol K)
Rotational constants (GHz): 3.763, 0.813, 0.696

19
C=C(/C=C/OC)[C@@H]1CO1 C7H10O2
C -1.705 -1.300 -0.968
C -0.724 -0.837 -0.181
C -0.390 0.582 -0.117
C 0.671 1.053 0.557
O 1.068 2.338 0.668
C 0.263 3.297 0.007
C 0.066 -1.773 0.664
C 1.139 -2.593 0.092
O -0.123 -3.166 0.442
H -1.937 -2.353 -0.997
H -2.277 -0.624 -1.589
H -1.038 1.254 -0.662
H 1.346 0.404 1.098
H 0.721 4.261 0.198
H -0.754 3.285 0.401
H 0.236 3.107 -1.067
H 0.145 -1.507 1.714
H 1.323 -2.523 -0.972
H 1.970 -2.904 0.712